Tautomeric equilibria (calculated, isolated molecules, 298.15 K, from a machine-learned potential, ±0.5 kcal/mol):

tautomer A,tautomer B,ΔH (A to B) (kcal/mol),ΔG (A to B) (kcal/mol),B at equilibrium (%)
NC(C(=O)O)=C(O)OCCl,NC(C(=O)O)C(=O)OCCl,-6.7,-7.6,>99
N=C(C(=O)O)C(O)OCCl,NC(C(=O)O)C(=O)OCCl,-16.2,-16.3,>99
N=C(C(=O)OCCl)C(O)O,NC(C(=O)O)C(=O)OCCl,-20.7,-20.4,>99
NC(C(=O)OCCl)=C(O)O,NC(C(=O)O)C(=O)OCCl,-4.9,-5.7,>99